# Enthalpies of isomers (calculated, isolated molecules, 298.15 K, from a machine-learned potential, ±1.1 kJ/mol)

## C18H30N2O

| isomer | ΔH relative to the lowest isomer listed (kJ/mol) |
| --- | --- |
| CN(C)[C@H]1CC[C@H](Cc2ncco2)[C@H]2CCCCC[C@H]2C1 | 0 |
| CN(C)[C@H]1CC[C@H](Cc2ncco2)[C@@H]2CCCCC[C@H]2C1 | 4 |
| CN(C)[C@H]1CC[C@H](Cc2ncco2)[C@H]2CCCCC[C@@H]2C1 | 8 |
| CN(C)[C@H]1CC[C@H](Cc2ncco2)[C@@H]2CCCCC[C@@H]2C1 | 9 |

## C9H13N

| isomer | ΔH relative to the lowest isomer listed (kJ/mol) |
| --- | --- |
| C#CN1CC[C@H]2CCC[C@H]21 | 0 |
| C#CN1CC[C@H]2CCC[C@@H]21 | 48 |